Computed conformers (gas phase, atoms numbered as in the SMILES, hydrogens last, ±0.004 eV):

COCOCCF:

{"conformer": "1", "shape": "C1-O2-C3-O4 63°; O2-C3-O4-C5 65°; C3-O4-C5-C6 -170°; O4-C5-C6-F7 71°", "delta_e_ev": 0.000}
{"conformer": "2", "shape": "C1-O2-C3-O4 65°; O2-C3-O4-C5 69°; C3-O4-C5-C6 96°; O4-C5-C6-F7 -70°", "delta_e_ev": 0.021}
{"conformer": "3", "shape": "C1-O2-C3-O4 66°; O2-C3-O4-C5 70°; C3-O4-C5-C6 -87°; O4-C5-C6-F7 -62°", "delta_e_ev": 0.032}
{"conformer": "4", "shape": "C1-O2-C3-O4 68°; O2-C3-O4-C5 72°; C3-O4-C5-C6 -89°; O4-C5-C6-F7 -169°", "delta_e_ev": 0.050}
{"conformer": "5", "shape": "C1-O2-C3-O4 -66°; O2-C3-O4-C5 -57°; C3-O4-C5-C6 -61°; O4-C5-C6-F7 -59°", "delta_e_ev": 0.071}

COCOCN:

{"conformer": "1", "shape": "C1-O2-C3-O4 -68°; O2-C3-O4-C5 -70°; C3-O4-C5-N6 84°; O4-C5-N6-H14 -59°", "delta_e_ev": 0.000}
{"conformer": "2", "shape": "C1-O2-C3-O4 -67°; O2-C3-O4-C5 -69°; C3-O4-C5-N6 -177°; O4-C5-N6-H14 -62°", "delta_e_ev": 0.019}
{"conformer": "3", "shape": "C1-O2-C3-O4 -180°; O2-C3-O4-C5 66°; C3-O4-C5-N6 -89°; O4-C5-N6-H14 -61°", "delta_e_ev": 0.089}
{"conformer": "4", "shape": "C1-O2-C3-O4 -179°; O2-C3-O4-C5 68°; C3-O4-C5-N6 172°; O4-C5-N6-H14 -57°", "delta_e_ev": 0.121}
{"conformer": "5", "shape": "C1-O2-C3-O4 -67°; O2-C3-O4-C5 -179°; C3-O4-C5-N6 -180°; O4-C5-N6-H14 -59°", "delta_e_ev": 0.146}

COCOCO:

{"conformer": "1", "shape": "C1-O2-C3-O4 -68°; O2-C3-O4-C5 -67°; C3-O4-C5-O6 80°; O4-C5-O6-H14 -64°; hydrogen bond O6-H···O2 2.20 Å", "delta_e_ev": 0.000}
{"conformer": "2", "shape": "C1-O2-C3-O4 -68°; O2-C3-O4-C5 -72°; C3-O4-C5-O6 -72°; O4-C5-O6-H14 -64°", "delta_e_ev": 0.021}
{"conformer": "3", "shape": "C1-O2-C3-O4 -178°; O2-C3-O4-C5 63°; C3-O4-C5-O6 -86°; O4-C5-O6-H14 56°; hydrogen bond O6-H···O2 2.11 Å", "delta_e_ev": 0.109}
{"conformer": "4", "shape": "C1-O2-C3-O4 67°; O2-C3-O4-C5 -163°; C3-O4-C5-O6 -68°; O4-C5-O6-H14 -64°", "delta_e_ev": 0.125}
{"conformer": "5", "shape": "C1-O2-C3-O4 176°; O2-C3-O4-C5 -92°; C3-O4-C5-O6 54°; O4-C5-O6-H14 46°", "delta_e_ev": 0.188}

COCOCOCC(F)(F)F:

{"conformer": "1", "shape": "C1-O2-C3-O4 -71°; O2-C3-O4-C5 -94°; C3-O4-C5-O6 56°; O4-C5-O6-C7 63°; C5-O6-C7-C8 99°", "delta_e_ev": 0.000}
{"conformer": "2", "shape": "C1-O2-C3-O4 68°; O2-C3-O4-C5 70°; C3-O4-C5-O6 70°; O4-C5-O6-C7 79°; C5-O6-C7-C8 -81°", "delta_e_ev": 0.028}
{"conformer": "3", "shape": "C1-O2-C3-O4 63°; O2-C3-O4-C5 73°; C3-O4-C5-O6 -89°; O4-C5-O6-C7 100°; C5-O6-C7-C8 -171°", "delta_e_ev": 0.047}
{"conformer": "4", "shape": "C1-O2-C3-O4 66°; O2-C3-O4-C5 65°; C3-O4-C5-O6 174°; O4-C5-O6-C7 -64°; C5-O6-C7-C8 -169°", "delta_e_ev": 0.060}
{"conformer": "5", "shape": "C1-O2-C3-O4 -67°; O2-C3-O4-C5 -179°; C3-O4-C5-O6 71°; O4-C5-O6-C7 65°; C5-O6-C7-C8 -180°", "delta_e_ev": 0.061}

COCOCOCCC(=O)O:

{"conformer": "1", "shape": "C1-O2-C3-O4 66°; O2-C3-O4-C5 72°; C3-O4-C5-O6 73°; O4-C5-O6-C7 65°; C5-O6-C7-C8 161°", "delta_e_ev": 0.000}
{"conformer": "2", "shape": "C1-O2-C3-O4 65°; O2-C3-O4-C5 66°; C3-O4-C5-O6 167°; O4-C5-O6-C7 -79°; C5-O6-C7-C8 74°", "delta_e_ev": 0.067}
{"conformer": "3", "shape": "C1-O2-C3-O4 -70°; O2-C3-O4-C5 -90°; C3-O4-C5-O6 56°; O4-C5-O6-C7 64°; C5-O6-C7-C8 -155°", "delta_e_ev": 0.091}
{"conformer": "4", "shape": "C1-O2-C3-O4 61°; O2-C3-O4-C5 157°; C3-O4-C5-O6 -79°; O4-C5-O6-C7 -74°; C5-O6-C7-C8 121°; hydrogen bond O11-H···O2 2.02 Å", "delta_e_ev": 0.099}
{"conformer": "5", "shape": "C1-O2-C3-O4 -68°; O2-C3-O4-C5 -180°; C3-O4-C5-O6 -70°; O4-C5-O6-C7 -66°; C5-O6-C7-C8 -174°", "delta_e_ev": 0.147}

COCOCOCCC(C)=O:

{"conformer": "1", "shape": "C1-O2-C3-O4 -67°; O2-C3-O4-C5 -72°; C3-O4-C5-O6 -72°; O4-C5-O6-C7 -70°; C5-O6-C7-C8 -88°", "delta_e_ev": 0.000}
{"conformer": "2", "shape": "C1-O2-C3-O4 -67°; O2-C3-O4-C5 -70°; C3-O4-C5-O6 -72°; O4-C5-O6-C7 -71°; C5-O6-C7-C8 -88°", "delta_e_ev": 0.005}
{"conformer": "3", "shape": "C1-O2-C3-O4 -68°; O2-C3-O4-C5 -176°; C3-O4-C5-O6 -68°; O4-C5-O6-C7 -67°; C5-O6-C7-C8 -174°", "delta_e_ev": 0.052}
{"conformer": "4", "shape": "C1-O2-C3-O4 -176°; O2-C3-O4-C5 75°; C3-O4-C5-O6 77°; O4-C5-O6-C7 69°; C5-O6-C7-C8 -89°", "delta_e_ev": 0.056}
{"conformer": "5", "shape": "C1-O2-C3-O4 -66°; O2-C3-O4-C5 -67°; C3-O4-C5-O6 -177°; O4-C5-O6-C7 -73°; C5-O6-C7-C8 169°", "delta_e_ev": 0.084}